**Computed isomers (gas phase, 298.15 K, ±0.9 kJ/mol)**

**C6H16O2SSi**

isomer: ΔH relative to the lowest isomer listed (kJ/mol)
C[S@](=O)[C@H](O)C[Si](C)(C)C: 0.1
C[S@](=O)[C@@H](O)C[Si](C)(C)C: 0.0

**C10H16N2O2S2**

O[C@H]1CCSC[C@H](CSc2cn[nH]c2)CO1: 3.1
O[C@H]1CCSC[C@@H](CSc2cn[nH]c2)CO1: 0.0

**C6H11NOS**

CC[C@H]1C(=O)N[C@H]1SC: 6.7
CC[C@H]1C(=O)N[C@@H]1SC: 0.0

**C5H8**

CC1=C[C@H]1C: 135.5
CC1=CCC1: 43.8
isoprene (C=CC(=C)C): 0.0

**C15H15NS**

C=C[C@H](S/C=C/C1CC1)c1ccc(C#N)cc1: 3.8
C=C[C@H](S/C=C\C1CC1)c1ccc(C#N)cc1: 0.0

**C6H9NO2**

CC(=O)O/N=C/C1CC1: 1.0
CC(=O)O/N=C\C1CC1: 0.0